# Calculated conformers (isolated molecules, atoms numbered as in the SMILES, hydrogens last, from a machine-learned potential, ±0.4 kJ/mol)

## O=[N+]([O-])[C@@H](CCc1nccnc1/C=N/O)c1ccccc1

conformer: shape | energy above the lowest (kJ/mol)
1: O1-N2-C4-C5 102°; N2-C4-C5-C6 -70°; C4-C5-C6-C7 168°; C5-C6-C7-N8 95°; N11-C12-C13-N14 -168°; hydrogen bond O15-H···O3 2.14 Å | 0.0
2: O1-N2-C4-C5 133°; N2-C4-C5-C6 -161°; C4-C5-C6-C7 -59°; C5-C6-C7-N8 102°; N11-C12-C13-N14 -177° | 10.7
3: O1-N2-C4-C5 -48°; N2-C4-C5-C6 -58°; C4-C5-C6-C7 -69°; C5-C6-C7-N8 -8°; N11-C12-C13-N14 -175° | 10.8
4: O1-N2-C4-C5 137°; N2-C4-C5-C6 179°; C4-C5-C6-C7 69°; C5-C6-C7-N8 6°; N11-C12-C13-N14 174° | 11.4
5: O1-N2-C4-C5 -53°; N2-C4-C5-C6 -173°; C4-C5-C6-C7 171°; C5-C6-C7-N8 95°; N11-C12-C13-N14 -168° | 11.8

## O=[N+]([O-])[C@@H](CCc1nccnc1/C=N\O)c1ccccc1

1: O1-N2-C4-C5 140°; N2-C4-C5-C6 -59°; C4-C5-C6-C7 179°; C5-C6-C7-N8 98°; N11-C12-C13-N14 0°; hydrogen bond O15-H···N11 1.74 Å | 0.0
2: O1-N2-C4-C5 133°; N2-C4-C5-C6 -166°; C4-C5-C6-C7 -66°; C5-C6-C7-N8 106°; N11-C12-C13-N14 -6°; hydrogen bond O15-H···N11 1.74 Å | 0.7
3: O1-N2-C4-C5 139°; N2-C4-C5-C6 179°; C4-C5-C6-C7 65°; C5-C6-C7-N8 13°; N11-C12-C13-N14 -1°; hydrogen bond O15-H···N11 1.75 Å | 1.1

## O=[N+]([O-])[C@@H](CO)c1nn[nH]n1

1: O1-N2-C4-C5 -114°; N2-C4-C5-O6 57°; C4-C5-O6-H15 63°; N2-C4-C7-N8 -96°; hydrogen bond O6-H···N8 2.13 Å | 0.0
2: O1-N2-C4-C5 -175°; N2-C4-C5-O6 -68°; C4-C5-O6-H15 73°; N2-C4-C7-N8 -70°; hydrogen bond O6-H···O3 2.18 Å | 3.4
3: O1-N2-C4-C5 90°; N2-C4-C5-O6 -177°; C4-C5-O6-H15 -75°; N2-C4-C7-N8 -118°; hydrogen bond O6-H···N8 2.23 Å | 3.4
4: O1-N2-C4-C5 -92°; N2-C4-C5-O6 -178°; C4-C5-O6-H15 -75°; N2-C4-C7-N8 70° | 7.8
5: O1-N2-C4-C5 164°; N2-C4-C5-O6 73°; C4-C5-O6-H15 -65°; N2-C4-C7-N8 -32°; hydrogen bond O6-H···O3 2.19 Å | 9.2

## O=[N+]([O-])[C@@H](Cl)Nc1cc[nH]n1

1: O1-N2-C4-Cl5 86°; N2-C4-N6-C7 69°; C4-N6-C7-C8 -173° | 0.0
2: O1-N2-C4-Cl5 94°; N2-C4-N6-C7 167°; C4-N6-C7-C8 164° | 1.1
3: O1-N2-C4-Cl5 97°; N2-C4-N6-C7 64°; C4-N6-C7-C8 20° | 7.4
4: O1-N2-C4-Cl5 -9°; N2-C4-N6-C7 -51°; C4-N6-C7-C8 -23° | 15.4

## O=[N+]([O-])[C@@H](Cn1cnnc1)[C@@H]1CCCC[C@@H]2COC[C@@H]21

1: O1-N2-C4-C5 -56°; N2-C4-C5-N6 96°; C4-C5-N6-C7 111°; N2-C4-C11-C12 174° | 0.0
2: O1-N2-C4-C5 128°; N2-C4-C5-N6 -62°; C4-C5-N6-C7 93°; N2-C4-C11-C12 171° | 0.2
3: O1-N2-C4-C5 126°; N2-C4-C5-N6 96°; C4-C5-N6-C7 111°; N2-C4-C11-C12 174° | 0.5
4: O1-N2-C4-C5 157°; N2-C4-C5-N6 180°; C4-C5-N6-C7 -102°; N2-C4-C11-C12 74° | 2.2

## O=[N+]([O-])[C@@H](Cn1cnnc1)[C@@H]1CCCC[C@H]2COC[C@H]21

1: O1-N2-C4-C5 158°; N2-C4-C5-N6 -70°; C4-C5-N6-C7 96°; N2-C4-C11-C12 -71° | 0.0
2: O1-N2-C4-C5 173°; N2-C4-C5-N6 83°; C4-C5-N6-C7 103°; N2-C4-C11-C12 -58° | 1.4
3: O1-N2-C4-C5 -46°; N2-C4-C5-N6 -64°; C4-C5-N6-C7 93°; N2-C4-C11-C12 164° | 3.2
4: O1-N2-C4-C5 160°; N2-C4-C5-N6 -71°; C4-C5-N6-C7 -85°; N2-C4-C11-C12 -59° | 3.9
5: O1-N2-C4-C5 -52°; N2-C4-C5-N6 97°; C4-C5-N6-C7 -71°; N2-C4-C11-C12 169° | 4.1